Distorted molecules, calculated positions (Å) and forces (eV/Å, ±0.009). Atoms in the order of the SMILES, hydrogens last

N#CC/N=C\C(=O)O:

Energy above the relaxed shape: 1.49 eV

| atom | x (Å) | y (Å) | z (Å) | Fx (eV/Å) | Fy (eV/Å) | Fz (eV/Å) |
| --- | --- | --- | --- | --- | --- | --- |
| N1 | -3.02 | 1.55 | -2.06 | 2.04 | -0.58 | 0.58 |
| C2 | -2.00 | 1.17 | -1.61 | -3.03 | 0.62 | -0.09 |
| C3 | -0.86 | 0.62 | -0.92 | 2.85 | 2.66 | 0.23 |
| N4 | -1.09 | -0.12 | 0.29 | -3.59 | 2.05 | -2.67 |
| C5 | -0.16 | -0.57 | 0.90 | 2.82 | -4.45 | 7.88 |
| C6 | 1.34 | -0.57 | 0.72 | -2.02 | -2.94 | 3.97 |
| O7 | 1.85 | -0.09 | -0.17 | 2.88 | 2.72 | -4.55 |
| O8 | 2.06 | -1.29 | 1.69 | -0.40 | 1.40 | -1.42 |
| H9 | -0.34 | 0.02 | -1.63 | 0.62 | -0.46 | -0.48 |
| H10 | -0.09 | 1.54 | -0.67 | -1.88 | -2.15 | -0.69 |
| H11 | -0.42 | -1.17 | 2.03 | 0.53 | 1.56 | -3.30 |
| H12 | 2.98 | -1.11 | 1.39 | -0.83 | -0.45 | 0.55 |

CC(C)(C)[C@H]1N[C@@H]1[SiH3]:

Energy above the relaxed shape: 0.17 eV

| atom | x (Å) | y (Å) | z (Å) | Fx (eV/Å) | Fy (eV/Å) | Fz (eV/Å) |
| --- | --- | --- | --- | --- | --- | --- |
| C1 | 0.83 | -1.63 | 0.74 | 0.01 | -0.02 | -0.01 |
| C2 | 0.01 | -0.98 | -0.37 | 0.01 | -0.02 | -0.01 |
| C3 | -1.22 | -1.83 | -0.66 | -0.02 | 0.00 | 0.01 |
| C4 | 0.86 | -0.85 | -1.63 | 0.01 | -0.01 | -0.02 |
| C5 | -0.47 | 0.40 | 0.02 | -0.05 | 0.10 | -0.09 |
| N6 | -1.01 | 0.59 | 1.36 | -2.37 | 1.80 | 0.07 |
| C7 | 0.24 | 1.30 | 0.97 | -0.01 | 0.07 | -0.04 |
| Si8 | 0.20 | 3.13 | 0.70 | -0.01 | -0.01 | 0.01 |
| H9 | 0.29 | -1.61 | 1.68 | 0.00 | 0.00 | 0.01 |
| H10 | 1.79 | -1.13 | 0.87 | 0.00 | 0.00 | 0.00 |
| H11 | 1.04 | -2.67 | 0.48 | 0.00 | 0.02 | 0.00 |
| H12 | -0.93 | -2.83 | -0.99 | 0.00 | 0.00 | 0.00 |
| H13 | -1.83 | -1.93 | 0.24 | 0.00 | 0.00 | 0.00 |
| H14 | -1.83 | -1.39 | -1.45 | 0.00 | 0.00 | 0.00 |
| H15 | 0.28 | -0.41 | -2.45 | 0.01 | -0.01 | 0.01 |
| H16 | 1.73 | -0.21 | -1.45 | 0.00 | 0.00 | 0.00 |
| H17 | 1.22 | -1.82 | -1.96 | -0.01 | 0.02 | 0.01 |
| H18 | -1.01 | 0.90 | -0.78 | 0.02 | -0.02 | 0.00 |
| H19 | -1.87 | 1.29 | 1.33 | 2.41 | -1.90 | 0.02 |
| H20 | 1.11 | 0.88 | 1.47 | -0.01 | -0.01 | 0.02 |
| H21 | -1.10 | 3.44 | 0.06 | 0.01 | -0.01 | 0.00 |
| H22 | 0.29 | 3.87 | 1.97 | 0.00 | -0.01 | -0.01 |
| H23 | 1.30 | 3.57 | -0.18 | 0.01 | 0.01 | -0.01 |